## Conformers (computed, gas phase, atoms numbered as in the SMILES, hydrogens last, from a machine-learned potential, ±0.4 kJ/mol)

### C[Si](C)(CO)c1cccc(N)c1

| conformer | shape | relative energy (kJ/mol) |
| --- | --- | --- |
| 1 | C1-Si2-C4-O5 67°; Si2-C4-O5-H21 56°; C1-Si2-C6-C7 141°; C9-C10-N11-H25 -27° | 0.0 |
| 2 | C1-Si2-C4-O5 -58°; Si2-C4-O5-H21 -179°; C1-Si2-C6-C7 -53°; C9-C10-N11-H25 -27° | 1.1 |
| 3 | C1-Si2-C4-O5 -62°; Si2-C4-O5-H21 180°; C1-Si2-C6-C7 170°; C9-C10-N11-H25 27° | 1.1 |
| 4 | C1-Si2-C4-O5 -62°; Si2-C4-O5-H21 179°; C1-Si2-C6-C7 -13°; C9-C10-N11-H25 27° | 1.1 |
| 5 | C1-Si2-C4-O5 172°; Si2-C4-O5-H21 -56°; C1-Si2-C6-C7 -45°; C9-C10-N11-H25 -28° | 4.1 |

### COc1nn([C@H](CSC)[C@H](C(C)C)N(C)c2ccoc2)cc1Cl

| conformer | shape | relative energy (kJ/mol) |
| --- | --- | --- |
| 1 | C1-O2-C3-N4 0°; N4-N5-C6-C7 64°; N5-C6-C7-S8 66°; C6-C7-S8-C9 -86°; N5-C6-C10-C11 -48° | 0.0 |
| 2 | C1-O2-C3-N4 -1°; N4-N5-C6-C7 -155°; N5-C6-C7-S8 159°; C6-C7-S8-C9 -73°; N5-C6-C10-C11 -162° | 10.2 |
| 3 | C1-O2-C3-N4 107°; N4-N5-C6-C7 64°; N5-C6-C7-S8 66°; C6-C7-S8-C9 -87°; N5-C6-C10-C11 -48° | 14.4 |
| 4 | C1-O2-C3-N4 -107°; N4-N5-C6-C7 64°; N5-C6-C7-S8 62°; C6-C7-S8-C9 -85°; N5-C6-C10-C11 -63° | 20.0 |
| 5 | C1-O2-C3-N4 0°; N4-N5-C6-C7 -115°; N5-C6-C7-S8 144°; C6-C7-S8-C9 -77°; N5-C6-C10-C11 -51° | 27.9 |